# Proton affinities, calculated (gas phase, 298.15 K, ±1.9 kJ/mol)

## CNC1CCCCO1

ion formed: atom, proton affinity (kJ/mol)
C[NH2+]C1CCCCO1: N, 948.7

## CNC1CCCCS1

C[NH2+]C1CCCCS1: N, 937.1